Calculated tautomeric equilibria (gas phase, 298.15 K, from a machine-learned potential, ±1.7 kJ/mol)

{"tautomer_a": "COCN=CCC(C)=O", "tautomer_b": "COCNC=CC(C)=O", "delta_h_a_to_b_kj_per_mol": -41, "delta_g_a_to_b_kj_per_mol": -39, "b_at_equilibrium": ">99"}
{"tautomer_a": "COCN=CCC(C)=O", "tautomer_b": "C=C(O)C=CNCOC", "delta_h_a_to_b_kj_per_mol": 32, "delta_g_a_to_b_kj_per_mol": 38, "b_at_equilibrium": "<1"}
{"tautomer_a": "COCN=CCC(C)=O", "tautomer_b": "COCN=CC=C(C)O", "delta_h_a_to_b_kj_per_mol": -16, "delta_g_a_to_b_kj_per_mol": -9, "b_at_equilibrium": 97}
{"tautomer_a": "COCN=CCC(C)=O", "tautomer_b": "C=C(O)CC=NCOC", "delta_h_a_to_b_kj_per_mol": 39, "delta_g_a_to_b_kj_per_mol": 44, "b_at_equilibrium": "<1"}